## Enthalpies of homolysis (computed, isolated molecules, 298.15 K, ±0.5 kcal/mol)

### CC(=O)CN=CCBr

bond	radicals formed	enthalpy of homolysis (kcal/mol)
C-Br	[CH2]C=NCC(C)=O + bromine atom, [Br]	58.3
C-C	acetyl radical, C[C]=O + [CH2]N=CCBr	69.9
C-N	[CH2]C(C)=O + [N]=CCBr	70.2
C-H	CC(=O)[CH]N=CCBr + hydrogen atom, [H]	81.2
C-C	methyl radical, [CH3] + O=[C]CN=CCBr	85.7
C-H	CC(=O)CN=C[CH]Br + hydrogen atom, [H]	88.5
C-C	[CH]=NCC(C)=O + [CH2]Br	89.8
C-H	[CH2]C(=O)CN=CCBr + hydrogen atom, [H]	95.9
C-H	CC(=O)CN=[C]CBr + hydrogen atom, [H]	99.4

### CC(=O)CN=CCC#N

bond	radicals formed	enthalpy of homolysis (kcal/mol)
C-N	[CH2]C(C)=O + [N]=CCC#N	70.2
C-C	acetyl radical, C[C]=O + [CH2]N=CCC#N	70.5
C-C	[CH]=NCC(C)=O + [CH2]C#N	82.1
C-H	CC(=O)[CH]N=CCC#N + hydrogen atom, [H]	84.3
C-H	CC(=O)CN=C[CH]C#N + hydrogen atom, [H]	84.9
C-C	methyl radical, [CH3] + N#CCC=NC[C]=O	85.6
C-H	[CH2]C(=O)CN=CCC#N + hydrogen atom, [H]	95.9
C-H	CC(=O)CN=[C]CC#N + hydrogen atom, [H]	99.1
C-C	[CH2]C=NCC(C)=O + [C]#N	107.0

### CC(=O)CN=CCC=O

bond	radicals formed	enthalpy of homolysis (kcal/mol)
C-N	[CH2]C(C)=O + [N]=CCC=O	69.1
C-C	acetyl radical, C[C]=O + [CH2]N=CCC=O	71.0
C-C	[CH2]C=NCC(C)=O + formyl radical, [CH]=O	71.1
C-H	CC(=O)[CH]N=CCC=O + hydrogen atom, [H]	81.7
C-C	[CH]=NCC(C)=O + [CH2]C=O	83.0
C-H	CC(=O)CN=C[CH]C=O + hydrogen atom, [H]	85.2
C-C	methyl radical, [CH3] + O=[C]CN=CCC=O	85.4
C-H	CC(=O)CN=CC[C]=O + hydrogen atom, [H]	89.5
C-H	[CH2]C(=O)CN=CCC=O + hydrogen atom, [H]	95.8
C-H	CC(=O)CN=[C]CC=O + hydrogen atom, [H]	97.5